Geometry of NC(=O)c1ccc(/C=C\c2ccccc2)c(S(N)(=O)=O)c1, C15H14N2O3S (computed, isolated molecules, Å, at the energy minimum):

35
NC(=O)c1ccc(/C=C\c2ccccc2)c(S(N)(=O)=O)c1
H 1.463 -0.126 0.636
C -1.287 2.124 -0.615
H -1.151 3.181 -0.789
C -0.542 -0.147 -1.095
C 1.527 -1.131 1.031
S 0.721 1.925 -2.412
C 1.765 -3.714 2.037
N -3.295 3.799 0.597
O -3.711 2.138 2.071
H 0.236 -1.078 -2.909
H -3.022 -0.091 1.245
C -3.145 2.530 1.068
H 1.404 -4.363 0.024
O 0.623 1.226 -3.652
C 1.364 -2.222 0.170
H -1.553 -1.672 0.010
C 1.791 -1.332 2.379
C -1.480 -0.608 -0.165
H -3.998 4.357 1.048
C -0.465 1.236 -1.299
C 1.508 -3.513 0.687
H 1.862 -4.719 2.423
H 1.915 -0.480 3.033
C 1.902 -2.623 2.889
C -2.222 1.640 0.295
N 2.154 1.539 -1.713
H 2.704 2.363 -1.522
H 1.556 -2.763 -1.926
H -3.050 4.030 -0.346
C 0.296 -1.118 -1.829
H 2.651 0.822 -2.221
C 1.078 -2.050 -1.263
C -2.303 0.268 0.523
H 2.105 -2.775 3.939
O 0.599 3.346 -2.347

Rotational constants (GHz): 0.355, 0.221, 0.157